**Tautomers (computed, gas phase, 298.15 K, ±0.02 eV)**

tautomer A                         tautomer B                         ΔH (A to B) (eV)  ΔG (A to B) (eV)  B at equilibrium (%)
COC(=O)COP(=O)(O)O                 COC(O)=COP(=O)(O)O                 1.309             1.291             <1
CC(=O)Nc1cccc2ccc(C3CC3)cc12       C=C(O)Nc1cccc2ccc(C3CC3)cc12       1.014             1.051             <1
CC(=O)Nc1cccc2ccc(C3CC3)cc12       CC(O)=Nc1cccc2ccc(C3CC3)cc12       0.366             0.402             <1
O=C(O)C1CCC(O)CC1                  OC(O)=C1CCC(O)CC1                  1.119             1.091             <1
C=CCC(=O)COC(C)=O                  C=CCC(O)=COC(=C)O                  1.485             1.503             <1
C=CCC(=O)COC(C)=O                  C=CCC(=O)COC(=C)O                  1.161             1.203             <1
C=CCC(=O)COC(C)=O                  C=CC=C(O)COC(C)=O                  0.099             0.139             <1
C=CCC(=O)COC(C)=O                  CC=CC(O)=COC(C)=O                  0.131             0.127             <1
Oc1ncc(-c2ccccc2)cn1               O=c1ncc(-c2ccccc2)c[nH]1           0.141             0.129             <1
CC(=O)OCNC(=O)C(N)C(C)C            CC(=O)OCN=C(O)C(N)C(C)C            0.695             0.723             <1
CC(=O)OCNC(=O)C(N)C(C)C            C=C(O)OCNC(=O)C(N)C(C)C            1.191             1.259             <1
CC(=O)OCNC(=O)C(N)C(C)C            C=C(O)OCNC(O)C(=N)C(C)C            2.113             2.122             <1
CC(=O)OCNC(=O)C(N)C(C)C            C=C(O)OCNC(O)C(N)=C(C)C            2.319             2.307             <1
CC(=O)NCC(=O)C=CCl                 CC(O)=NC=C(O)C=CCl                 0.585             0.620             <1
CC(=O)NCC(=O)C=CCl                 C=C(O)NCC(=O)C=CCl                 1.115             1.155             <1
CC(=O)NCC(=O)C=CCl                 CC(O)=NCC(=O)C=CCl                 0.621             0.686             <1
CC(=O)NCC(=O)C=CCl                 CC(=O)NC=C(O)C=CCl                 0.165             0.224             <1
CS(=O)(=O)c1ccc(C=O)[nH]1          CS(=O)(=O)C1=NC(C=O)C=C1           1.055             1.024             <1
CS(=O)(=O)c1ccc(C=O)[nH]1          CS(=O)(=O)C1=NC(=CO)C=C1           0.702             0.708             <1
CS(=O)(=O)CC(=O)OCC(N)=O           CS(=O)(=O)CC(=O)OCC(=N)O           0.670             0.651             <1
CS(=O)(=O)CC(=O)OCC(N)=O           CS(=O)(=O)C=C(O)OCC(N)=O           0.783             0.780             <1
CS(=O)(=O)CC(=O)OCC(N)=O           CS(=O)(=O)CC(=O)OC=C(N)O           1.076             1.074             <1
CS(=O)(=O)CC(=O)OCC(N)=O           CS(=O)(=O)C=C(O)OC=C(N)O           1.866             1.853             <1
CC(C)(C)C1CCCC(C(=O)O)C1           CC(C)(C)C1CCCC(=C(O)O)C1           1.120             1.087             <1
O=CCC(=O)OCc1ccc([N+](=O)[O-])cc1  O=C(C=CO)OCc1ccc([N+](=O)[O-])cc1  -0.127            -0.085            96
CNc1ncccc1F                        CN=c1[nH]cccc1F                    0.725             0.738             <1